# Conformers (calculated, gas phase, atoms numbered as in the SMILES, hydrogens last, from a machine-learned potential, ±0.1 kcal/mol)

## C#CCNC(=O)NCN

conformer,shape,energy above the lowest (kcal/mol)
1,C2-C3-N4-C5 -91°; C3-N4-C5-O6 -16°; N4-C5-N7-C8 168°; C5-N7-C8-N9 -66°; N7-C8-N9-H17 -59°,0.00
2,C2-C3-N4-C5 171°; C3-N4-C5-O6 -9°; N4-C5-N7-C8 22°; C5-N7-C8-N9 -74°; N7-C8-N9-H17 175°; hydrogen bond N4-H···N9 2.13 Å,0.10
3,C2-C3-N4-C5 94°; C3-N4-C5-O6 12°; N4-C5-N7-C8 -21°; C5-N7-C8-N9 73°; N7-C8-N9-H17 64°; hydrogen bond N4-H···N9 2.10 Å,0.20
4,C2-C3-N4-C5 84°; C3-N4-C5-O6 15°; N4-C5-N7-C8 -170°; C5-N7-C8-N9 -75°; N7-C8-N9-H17 63°,0.36
5,C2-C3-N4-C5 86°; C3-N4-C5-O6 14°; N4-C5-N7-C8 -168°; C5-N7-C8-N9 -175°; N7-C8-N9-H17 -163°,2.24

## C#CCNC(=O)NCN(C)C

conformer,shape,energy above the lowest (kcal/mol)
1,C2-C3-N4-C5 -176°; C3-N4-C5-O6 8°; N4-C5-N7-C8 -21°; C5-N7-C8-N9 74°; N7-C8-N9-C10 66°; hydrogen bond N4-H···N9 2.13 Å,0.00
2,C2-C3-N4-C5 178°; C3-N4-C5-O6 8°; N4-C5-N7-C8 -22°; C5-N7-C8-N9 74°; N7-C8-N9-C10 -171°; hydrogen bond N4-H···N9 2.13 Å,0.02
3,C2-C3-N4-C5 93°; C3-N4-C5-O6 16°; N4-C5-N7-C8 -166°; C5-N7-C8-N9 100°; N7-C8-N9-C10 168°,2.22
4,C2-C3-N4-C5 86°; C3-N4-C5-O6 18°; N4-C5-N7-C8 171°; C5-N7-C8-N9 -101°; N7-C8-N9-C10 70°,2.52